## Electron affinities of radicals (calculated, gas phase, 298.15 K, from a machine-learned potential, ±1.9 kJ/mol)

| radical | anion | electron affinity (kJ/mol) |
| --- | --- | --- |
| [NH]C1CCC(N)CC1 | [NH-]C1CCC(N)CC1 | 91 |
| Cc1cc2c(o1)[N]CC2 | Cc1cc2c(o1)[N-]CC2 | 86 |
| [CH2]C(=O)c1cn[nH]n1 | [CH2-]C(=O)c1cn[nH]n1 | 203 |
| CC(=O)C1=N[N]N=C1 | CC(=O)c1cn[n-]n1 | 390 |
| C[C](N)C(=O)O | C[C-](N)C(=O)O | 91 |
| COCC=C=C[NH] | COCC=C=C[NH-] | 161 |